Geometry, computed (gas phase, Å, at the energy minimum)

19
C7H12
H -0.78 0.55 -1.15
H 0.25 -1.23 1.11
C 1.01 -0.57 -1.48
H 1.49 -1.50 -1.14
H -2.12 0.53 1.97
H -0.89 -2.49 -0.86
H 1.94 1.59 2.12
H -2.27 -1.40 -0.75
H 1.37 2.48 0.71
C -1.13 0.47 1.55
H -1.41 -1.60 -2.29
C 1.05 2.03 1.65
H 0.92 -0.63 -2.57
C -0.19 -0.33 0.69
H 1.68 0.25 -1.24
C 0.05 0.98 1.40
C -1.29 -1.54 -1.21
C -0.35 -0.40 -0.82
H 0.66 2.80 2.30
SMILES: CC1=C[C@H]1C(C)C